## Vibrations (computed, gas phase, harmonic)

### C/N=C(/CC(=O)O)CS(C)(=O)=O, C6H11NO4S

Frequencies (harmonic, cm-1): 32, 38, 42, 63, 101, 132, 161, 201, 228, 245, 289, 333, 348, 378, 407, 461, 494, 519, 563, 609, 665, 683, 744, 783, 842, 901, 912, 947, 978, 984, 1056, 1103, 1131, 1153, 1171, 1185, 1231, 1254, 1283, 1330, 1354, 1373, 1418, 1435, 1453, 1460, 1463, 1467, 1496, 1533, 1721, 1804, 3026, 3056, 3062, 3085, 3105, 3136, 3142, 3152, 3168, 3177, 3770
Zero-point energy: 471.5 kJ/mol
Entropy at 298.15 K (vibrations below 60 cm^-1 counted as 60): 489.2 J/(mol K)
Rotational constants (GHz): 1.154, 0.562, 0.449

### C/N=C(\CC(=O)O)CS(C)(=O)=O, C6H11NO4S

Frequencies (harmonic, cm-1): 42, 66, 91, 102, 107, 132, 181, 202, 244, 263, 291, 320, 356, 392, 429, 458, 495, 510, 547, 608, 650, 672, 719, 796, 872, 887, 921, 954, 985, 990, 1060, 1108, 1126, 1163, 1176, 1186, 1223, 1244, 1286, 1335, 1360, 1372, 1418, 1436, 1441, 1459, 1463, 1466, 1488, 1516, 1716, 1811, 3029, 3060, 3064, 3068, 3106, 3129, 3137, 3150, 3168, 3177, 3770
Zero-point energy: 472.5 kJ/mol
Entropy at 298.15 K (vibrations below 60 cm^-1 counted as 60): 477.0 J/(mol K)
Rotational constants (GHz): 1.179, 0.666, 0.532